Enthalpies of isomers of C7H10F3NO2, computed (gas phase, 298.15 K, ±0.2 kcal/mol)

| isomer | ΔH relative to the lowest isomer listed (kcal/mol) |
| --- | --- |
| CN(C)/C=C/[C@H](C=O)OC(F)(F)F | 0.0 |
| CN(C)/C=C\[C@H](C=O)OC(F)(F)F | 3.7 |